Electron affinities of radicals (computed, gas phase, 298.15 K, ±2 kJ/mol)

radical: anion; electron affinity (kJ/mol)
- CC(=O)OCOC(=O)[CH]C=[N+]=[N-]: CC(=O)OCOC(=O)[CH-]C=[N+]=[N-]; 167.1
- CS(=O)(=O)C(N)C(=O)OCC[NH]: CS(=O)(=O)C(N)C(=O)OCC[NH-]; 188.1
- NS(=O)(=O)[C]1CCCC2SCOCC2CC1: NS(=O)(=O)[C-]1CCCC2SCOCC2CC1; 191.6
- N#C[CH]CC(=O)SCCF: N#C[CH-]CC(=O)SCCF; 198.2
- [CH2]C(=O)OCOC(=O)CC=[N+]=[N-]: [CH2-]C(=O)OCOC(=O)CC=[N+]=[N-]; 220.6
- CS(=O)(=O)[C](N)C(=O)OCCN: CS(=O)(=O)[C-](N)C(=O)OCCN; 222.9
- CS(=O)(=O)C1CCC(=O)[C](Br)C1: CS(=O)(=O)C1CCC(=O)[C-](Br)C1; 235.7
- CS(=O)(=O)C1C[CH]C(=O)C(Br)C1: CS(=O)(=O)C1C[CH-]C(=O)C(Br)C1; 237.3
- CS(=O)(=O)[C]1CCC(=O)C(Br)C1: CS(=O)(=O)[C-]1CCC(=O)C(Br)C1; 237.7
- CC(C)(C)c1cc([O])cc(C(=O)O)c1: CC(C)(C)c1cc([O-])cc(C(=O)O)c1; 250.8
- O=C[CH]CC(=O)C(F)(F)F: O=C[CH-]CC(=O)C(F)(F)F; 251.3
- [CH2]S(=O)(=O)C1CCC(=O)C(Br)C1: [CH2-]S(=O)(=O)C1CCC(=O)C(Br)C1; 255.5
- CC(=O)O[C](C[N+](=O)[O-])S(C)(=O)=O: CC(=O)O[C-](C[N+](=O)[O-])S(C)(=O)=O; 264.0
- [CH2]S(=O)(=O)C(N)C(=O)OCCN: [CH2-]S(=O)(=O)C(N)C(=O)OCCN; 265.9
- N#CC[CH]C(=O)SCCF: N#CC[CH-]C(=O)SCCF; 271.4
- [CH2]C(=O)OC(C[N+](=O)[O-])S(C)(=O)=O: [CH2-]C(=O)OC(C[N+](=O)[O-])S(C)(=O)=O; 275.9
- [CH2]S(=O)(=O)CC(=O)NC[N+](=O)[O-]: [CH2-]S(=O)(=O)CC(=O)NC[N+](=O)[O-]; 284.1
- O=CC[CH]C(=O)C(F)(F)F: O=CC[CH-]C(=O)C(F)(F)F; 284.7
- [CH2]S(=O)(=O)C(C[N+](=O)[O-])OC(C)=O: [CH2-]S(=O)(=O)C(C[N+](=O)[O-])OC(C)=O; 288.5
- [NH]S(=O)(=O)C1CCCC2SCOCC2CC1: [NH-]S(=O)(=O)C1CCCC2SCOCC2CC1; 329.2
- CS(=O)(=O)[CH]C(=O)NC[N+](=O)[O-]: CS(=O)(=O)[CH-]C(=O)NC[N+](=O)[O-]; 338.2
- CC(C)(C)c1cc(O)cc(C([O])=O)c1: CC(C)(C)c1cc(O)cc(C(=O)[O-])c1; 353.9
- CS(=O)(=O)CC(=O)[N]C[N+](=O)[O-]: CS(=O)(=O)CC(=O)[N-]C[N+](=O)[O-]; 401.3
- O=[N+]([O-])C1=N[N]C(C(F)F)=C1: O=[N+]([O-])c1cc(C(F)F)[n-]n1; 442.9